## Computed reaction energies (gas phase, 298.15 K, ±0.4 to 1 kcal/mol)

reaction: type, heat of reaction (kcal/mol), ΔG (kcal/mol)
- NC(=O)COC(=S)CBr + methane (C) → bromomethane (CBr) + CC(=S)OCC(N)=O: exchange of groups with methane, 1.1, -1.0
- NC(=O)COC(=S)CBr + chlorine (ClCl) → NC(=O)C(Cl)OC(=S)CBr + hydrogen chloride (Cl): chlorination of a saturated carbon, -25.1, -24.7
- CP[SiH3] + chlorine (ClCl) → [SiH3]PCCl + hydrogen chloride (Cl): chlorination of a saturated carbon, -25.2, -24.7
- ONc1cc(CN2CCC3SCCCC32)no1 + chlorine (ClCl) → ONc1onc(CN2CCC3SCCCC32)c1Cl + hydrogen chloride (Cl): chlorination of the aromatic ring, -25.1, -24.6
- ONc1cc(CN2CCC3SCCCC32)no1 + hydrogen peroxide (OO) → O=S1CCCC2C1CCN2Cc1cc(NO)on1 + water (O): oxidation of the sulfur atom with hydrogen peroxide, -52.5, -51.3
- COCOC(=O)NCC#N + methane (C) → acetonitrile (CC#N) + CNC(=O)OCOC: exchange of groups with methane, -0.4, -2.7
- COCOC(=O)NCC#N + water (O) → COCOC(=O)NCC(N)=O: addition of water to the C≡N bond, -22.6, -10.9
- COC(=O)c1cc(Cl)ccn1 + nitric acid (O[N+](=O)[O-]) → COC(=O)c1nccc(Cl)c1[N+](=O)[O-] + water (O): nitration of the aromatic ring with nitric acid, -17.6, -16.2
- CCc1cc(F)c(C#N)c(Cl)n1 + chlorine (ClCl) → CC(Cl)c1cc(F)c(C#N)c(Cl)n1 + hydrogen chloride (Cl): chlorination of a saturated carbon, -28.6, -27.7
- CCc1cc(F)c(C#N)c(Cl)n1 + methane (C) → hydrogen cyanide (C#N) + CCc1cc(F)c(C)c(Cl)n1: exchange of groups with methane, 2.9, 2.2